Electron affinities of radicals (computed, isolated molecules, 298.15 K, ±2 kJ/mol):

| radical | anion | electron affinity (kJ/mol) |
| --- | --- | --- |
| CCCSSC[CH]C#N | CCCSSC[CH-]C#N | 199 |
| CCCSS[CH]S(C)(=O)=O | CCCSS[CH-]S(C)(=O)=O | 268 |
| [CH2]S(=O)(=O)CSSCCC | [CH2-]S(=O)(=O)CSSCCC | 245 |